Calculated isomers (isolated molecules, 298.15 K, machine-learned potential, ±1.6 kJ/mol)

**C12H21BBrN3O5**

isomer: ΔH relative to the lowest isomer listed (kJ/mol)
COB(O)CO[C@H]1CCC[C@H]1[C@@H](CCO)Oc1n[nH]nc1Br: 16
COB(O)CO[C@H]1CCC[C@@H]1[C@@H](CCO)Oc1n[nH]nc1Br: 14
COB(O)CO[C@H]1CCC[C@H]1[C@H](CCO)Oc1n[nH]nc1Br: 2
COB(O)CO[C@H]1CCC[C@@H]1[C@H](CCO)Oc1n[nH]nc1Br: 0

**C6H9N3O2**

CONc1cc[nH]c1/C=N\O: 244
N[C@H]1CCc2onc(NO)c21: 207
CO[C@H](CO)c1cnncn1: 81
CCOc1c[nH]c(/C=N\O)n1: 59
CC(=O)Nc1cc[nH]c1NO: 15
C[C@H](C=O)Oc1cc(N)n[nH]1: 0

**C7H8N2O**

Cc1ccnc([C@H]2CO2)n1: 135
COCc1ccc(C#N)[nH]1: 109
N#CCc1ccc(CN)o1: 108
N#Cc1ccc(CCO)[nH]1: 56
CC(=O)Cc1ccncn1: 31
C=Cc1ccc(C(N)=O)[nH]1: 0

**C13H14F2S**

C=C[C@H](S/C=C\C(F)F)c1ccc(C)cc1: 4
C=C[C@H](S/C=C/C(F)F)c1ccc(C)cc1: 0